Bond dissociation enthalpies, computed (gas phase, 298.15 K, from a machine-learned potential, ±0.6 kcal/mol)

C(=NOCSC12CCCCNC1CCOCC2)c1cnn[nH]1:

| bond | radicals formed | bond dissociation enthalpy (kcal/mol) |
| --- | --- | --- |
| C-C | [CH]=NOCSC12CCCCNC1CCOCC2 + [c]1cnn[nH]1 | 124.3 |
| C-H | [c]1nn[nH]c1C=NOCSC12CCCCNC1CCOCC2 + [H] | 118.7 |
| C-H | [C](=NOCSC12CCCCNC1CCOCC2)c1cnn[nH]1 + [H] | 107.9 |
| N-H | C(=NOCSC12CCCCNC1CCOCC2)C1=CN=N[N]1 + [H] | 104.3 |
| C-H | [CH]1CCNC2CCOCCC2(SCON=Cc2cnn[nH]2)C1 + [H] | 98.5 |
| C-H | [CH]1CCC2(SCON=Cc3cnn[nH]3)CCOCCC2NC1 + [H] | 96.6 |
| C-H | [CH]1CCCNC2CCOCCC12SCON=Cc1cnn[nH]1 + [H] | 96.4 |
| N-H | C(=NOCSC12CCCC[N]C1CCOCC2)c1cnn[nH]1 + [H] | 96.0 |
| C-H | [CH]1COCCC2(SCON=Cc3cnn[nH]3)CCCCNC12 + [H] | 95.8 |
| C-H | [CH]1CC2NCCCCC2(SCON=Cc2cnn[nH]2)CCO1 + [H] | 95.3 |
| C-H | [CH]1COCCC2NCCCCC12SCON=Cc1cnn[nH]1 + [H] | 93.6 |
| C-H | [CH]1CC2(SCON=Cc3cnn[nH]3)CCCCNC2CCO1 + [H] | 91.6 |
| C-H | [CH](ON=Cc1cnn[nH]1)SC12CCCCNC1CCOCC2 + [H] | 91.3 |
| C-H | [CH]1CCCC2(SCON=Cc3cnn[nH]3)CCOCCC2N1 + [H] | 91.2 |
| C-H | C(=NOCSC12CCCCN[C]1CCOCC2)c1cnn[nH]1 + [H] | 86.8 |
| C-S | [CH2]ON=Cc1cnn[nH]1 + [S]C12CCCCNC1CCOCC2 | 72.9 |
| C-S | [S]CON=Cc1cnn[nH]1 + C1CC[C]2CCOCCC2NC1 | 70.1 |
| C-O | [O]N=Cc1cnn[nH]1 + [CH2]SC12CCCCNC1CCOCC2 | 60.8 |
| N-O | [N]=Cc1cnn[nH]1 + [O]CSC12CCCCNC1CCOCC2 | 57.8 |

C(=Nc1cc2c(c3c[nH]nc13)CCC2)C1CC1:

| bond | radicals formed | bond dissociation enthalpy (kcal/mol) |
| --- | --- | --- |
| C-H | [c]1[nH]nc2c(N=CC3CC3)cc3c(c12)CCC3 + [H] | 119.5 |
| C-H | [c]1c2c(c3c[nH]nc3c1N=CC1CC1)CCC2 + [H] | 114.5 |
| C-H | [CH]1CC1C=Nc1cc2c(c3c[nH]nc13)CCC2 + [H] | 108.6 |
| C-C | [CH]=Nc1cc2c(c3c[nH]nc13)CCC2 + [CH]1CC1 | 102.8 |
| C-H | [C](=Nc1cc2c(c3c[nH]nc13)CCC2)C1CC1 + [H] | 98.1 |
| C-H | [CH]1Cc2cc(N=CC3CC3)c3n[nH]cc3c2C1 + [H] | 97.0 |
| C-H | C(=Nc1cc2c(c3c[nH]nc13)CCC2)[C]1CC1 + [H] | 94.5 |
| C-N | [N]=CC1CC1 + [c]1cc2c(c3c[nH]nc13)CCC2 | 93.6 |
| N-H | C(=Nc1cc2c(c3c1=N[N]C=3)CCC2)C1CC1 + [H] | 89.7 |
| C-H | [CH]1CCc2c1cc(N=CC1CC1)c1n[nH]cc21 + [H] | 86.2 |
| C-H | [CH]1CCc2cc(N=CC3CC3)c3n[nH]cc3c21 + [H] | 81.8 |

C(=Nc1ccc2ccccc2n1)C1NCCS1:

| bond | radicals formed | bond dissociation enthalpy (kcal/mol) |
| --- | --- | --- |
| C-H | [c]1cccc2ccc(N=CC3NCCS3)nc12 + [H] | 114.8 |
| C-H | [c]1cc2ccccc2nc1N=CC1NCCS1 + [H] | 114.4 |
| C-H | [c]1ccc2nc(N=CC3NCCS3)ccc2c1 + [H] | 113.1 |
| C-H | [c]1cccc2nc(N=CC3NCCS3)ccc12 + [H] | 112.9 |
| C-H | [c]1ccc2ccc(N=CC3NCCS3)nc2c1 + [H] | 112.7 |
| C-H | [c]1cc(N=CC2NCCS2)nc2ccccc12 + [H] | 112.7 |
| C-H | [C](=Nc1ccc2ccccc2n1)C1NCCS1 + [H] | 102.1 |
| N-H | C(=Nc1ccc2ccccc2n1)C1[N]CCS1 + [H] | 96.5 |
| C-H | [CH]1CSC(C=Nc2ccc3ccccc3n2)N1 + [H] | 94.6 |
| C-H | [CH]1CNC(C=Nc2ccc3ccccc3n2)S1 + [H] | 92.4 |
| C-N | [N]=CC1NCCS1 + [c]1ccc2ccccc2n1 | 90.8 |
| C-C | [CH]=Nc1ccc2ccccc2n1 + [CH]1NCCS1 | 86.0 |
| C-H | C(=Nc1ccc2ccccc2n1)[C]1NCCS1 + [H] | 69.1 |

C(=Nc1ccccc1)N1CCCCC1:

| bond | radicals formed | bond dissociation enthalpy (kcal/mol) |
| --- | --- | --- |
| C-H | [c]1ccc(N=CN2CCCCC2)cc1 + [H] | 113.2 |
| C-H | [c]1ccccc1N=CN1CCCCC1 + [H] | 112.4 |
| C-H | [c]1cccc(N=CN2CCCCC2)c1 + [H] | 112.0 |
| C-H | [CH]1CCCN(C=Nc2ccccc2)C1 + [H] | 100.6 |
| C-H | [C](=Nc1ccccc1)N1CCCCC1 + [H] | 99.1 |
| C-H | [CH]1CCN(C=Nc2ccccc2)CC1 + [H] | 99.0 |
| C-N | [N]=CN1CCCCC1 + [c]1ccccc1 | 97.6 |
| C-N | [CH]=Nc1ccccc1 + C1CC[N]CC1 | 94.8 |
| C-H | [CH]1CCCCN1C=Nc1ccccc1 + [H] | 91.8 |